**Conformers (calculated, isolated molecules, atoms numbered as in the SMILES, hydrogens last, ±0.1 kcal/mol)**

COC(=O)COC(=S)Cc1ccc([N+](=O)[O-])cc1

conformer: shape | energy above the lowest (kcal/mol)
- 1: C1-O2-C3-O4 4°; O2-C3-C5-O6 15°; C3-C5-O6-C7 71°; C5-O6-C7-S8 7°; O6-C7-C9-C10 81° | 0.00
- 2: C1-O2-C3-O4 -1°; O2-C3-C5-O6 -172°; C3-C5-O6-C7 75°; C5-O6-C7-S8 6°; O6-C7-C9-C10 86° | 0.20
- 3: C1-O2-C3-O4 1°; O2-C3-C5-O6 166°; C3-C5-O6-C7 -75°; C5-O6-C7-S8 -3°; O6-C7-C9-C10 -102° | 0.26
- 4: C1-O2-C3-O4 0°; O2-C3-C5-O6 168°; C3-C5-O6-C7 -74°; C5-O6-C7-S8 -1°; O6-C7-C9-C10 76° | 0.35
- 5: C1-O2-C3-O4 0°; O2-C3-C5-O6 175°; C3-C5-O6-C7 175°; C5-O6-C7-S8 2°; O6-C7-C9-C10 76° | 1.17

COC[C@@H]1C[C@@H]([N+](=O)[O-])C[C@@H]1N

- 1: C1-O2-C3-C4 72°; O2-C3-C4-C5 165°; C5-C6-N7-O8 52°; C10-C11-N12-H25 177° | 0.00
- 2: C1-O2-C3-C4 -177°; O2-C3-C4-C5 57°; C5-C6-N7-O8 -115°; C10-C11-N12-H25 74° | 0.10
- 3: C1-O2-C3-C4 -176°; O2-C3-C4-C5 58°; C5-C6-N7-O8 52°; C10-C11-N12-H25 -162°; hydrogen bond N12-H···O2 2.14 Å | 0.14
- 4: C1-O2-C3-C4 179°; O2-C3-C4-C5 -65°; C5-C6-N7-O8 -125°; C10-C11-N12-H25 178° | 0.65
- 5: C1-O2-C3-C4 177°; O2-C3-C4-C5 48°; C5-C6-N7-O8 66°; C10-C11-N12-H25 52° | 0.97

COC[C@@H]1C[C@H]([N+](=O)[O-])C[C@@H]1N

- 1: C1-O2-C3-C4 177°; O2-C3-C4-C5 173°; C5-C6-N7-O8 34°; C10-C11-N12-H25 56° | 0.00
- 2: C1-O2-C3-C4 178°; O2-C3-C4-C5 175°; C5-C6-N7-O8 132°; C10-C11-N12-H25 -177°; hydrogen bond N12-H···O9 2.29 Å | 0.64
- 3: C1-O2-C3-C4 177°; O2-C3-C4-C5 -65°; C5-C6-N7-O8 123°; C10-C11-N12-H25 76°; hydrogen bond N12-H···O9 2.28 Å | 0.95
- 4: C1-O2-C3-C4 -175°; O2-C3-C4-C5 -175°; C5-C6-N7-O8 122°; C10-C11-N12-H25 -33°; hydrogen bond N12-H···O9 2.25 Å | 1.04
- 5: C1-O2-C3-C4 71°; O2-C3-C4-C5 167°; C5-C6-N7-O8 35°; C10-C11-N12-H25 56° | 1.12

C[C@@H]1N[C@@H]2[C@@](C)(CN)CC[C@]2(NC(=O)c2ncns2)[C@@H]1C

- 1: C4-C5-C7-N8 55°; C5-C7-N8-H33 92°; C10-C11-N12-C13 -71°; C11-N12-C13-O14 -7°; N12-C13-C15-N16 -5°; hydrogen bond N12-H···N8 2.14 Å | 0.00
- 2: C4-C5-C7-N8 170°; C5-C7-N8-H33 167°; C10-C11-N12-C13 -62°; C11-N12-C13-O14 0°; N12-C13-C15-N16 1° | 1.81
- 3: C4-C5-C7-N8 54°; C5-C7-N8-H33 163°; C10-C11-N12-C13 165°; C11-N12-C13-O14 5°; N12-C13-C15-N16 -2° | 2.19
- 4: C4-C5-C7-N8 -63°; C5-C7-N8-H33 -70°; C10-C11-N12-C13 -68°; C11-N12-C13-O14 -1°; N12-C13-C15-N16 -1° | 2.35
- 5: C4-C5-C7-N8 68°; C5-C7-N8-H33 83°; C10-C11-N12-C13 -177°; C11-N12-C13-O14 12°; N12-C13-C15-N16 4°; hydrogen bond N12-H···N8 2.20 Å | 3.36

C[C@@H]1N[C@@H]2[C@@](C)(CN)CC[C@]2(NC(=O)c2ncns2)[C@H]1C

- 1: C4-C5-C7-N8 -64°; C5-C7-N8-H33 51°; C10-C11-N12-C13 166°; C11-N12-C13-O14 2°; N12-C13-C15-N16 0° | 0.00
- 2: C4-C5-C7-N8 176°; C5-C7-N8-H33 -165°; C10-C11-N12-C13 58°; C11-N12-C13-O14 1°; N12-C13-C15-N16 0° | 0.19
- 3: C4-C5-C7-N8 174°; C5-C7-N8-H33 -71°; C10-C11-N12-C13 -55°; C11-N12-C13-O14 -3°; N12-C13-C15-N16 -2° | 0.77
- 4: C4-C5-C7-N8 173°; C5-C7-N8-H33 -71°; C10-C11-N12-C13 -50°; C11-N12-C13-O14 1°; N12-C13-C15-N16 2° | 0.88
- 5: C4-C5-C7-N8 175°; C5-C7-N8-H33 -57°; C10-C11-N12-C13 57°; C11-N12-C13-O14 -2°; N12-C13-C15-N16 -1° | 1.62

C[C@@H]1N[C@@H]2[C@](C)(CN)CC[C@]2(NC(=O)c2ncns2)[C@@H]1C

- 1: C4-C5-C7-N8 61°; C5-C7-N8-H33 -169°; C10-C11-N12-C13 -67°; C11-N12-C13-O14 -2°; N12-C13-C15-N16 0° | 0.00
- 2: C4-C5-C7-N8 52°; C5-C7-N8-H33 -59°; C10-C11-N12-C13 174°; C11-N12-C13-O14 1°; N12-C13-C15-N16 -1° | 1.66
- 3: C4-C5-C7-N8 60°; C5-C7-N8-H33 66°; C10-C11-N12-C13 172°; C11-N12-C13-O14 1°; N12-C13-C15-N16 0°; hydrogen bond N8-H···N3 2.29 Å | 1.97
- 4: C4-C5-C7-N8 -176°; C5-C7-N8-H33 -58°; C10-C11-N12-C13 61°; C11-N12-C13-O14 -1°; N12-C13-C15-N16 1° | 2.73
- 5: C4-C5-C7-N8 -175°; C5-C7-N8-H33 -61°; C10-C11-N12-C13 -67°; C11-N12-C13-O14 1°; N12-C13-C15-N16 0° | 3.21